Conformers of O=C[C@@H]1N[C@@H]1F (calculated, gas phase, atoms numbered as in the SMILES, hydrogens last, machine-learned potential, ±0.1 kcal/mol)

conformer  shape              relative energy (kcal/mol)
1          O1-C2-C3-N4 -156°  0.00
2          O1-C2-C3-N4 5°     0.47
3          O1-C2-C3-N4 -147°  1.39

10
O=C[C@@H]1N[C@@H]1F conformer 1, 0.00 kcal/mol
O -1.8807 1.2658 1.2063
C -0.7743 0.8265 1.0131
C -0.4899 -0.1843 -0.0402
N 0.7330 -0.9927 0.2193
C 0.7397 -0.0669 -0.8530
F 1.5514 1.0055 -0.6819
H 0.0978 1.1420 1.6052
H -1.3577 -0.6451 -0.4920
H 0.6326 -1.9479 -0.0968
H 0.7480 -0.4029 -1.8798

10
O=C[C@@H]1N[C@@H]1F conformer 2, 0.47 kcal/mol
O 0.6201 1.2677 -1.4580
C 0.9685 0.2105 -0.9907
C 0.0741 -0.6360 -0.1577
N -1.3317 -0.1936 -0.0137
C -0.4557 -0.0373 1.0947
F -0.0451 1.2117 1.4254
H 1.9800 -0.1864 -1.1656
H 0.2385 -1.7035 -0.2085
H -1.4061 0.6988 -0.5023
H -0.6425 -0.6319 1.9763

10
O=C[C@@H]1N[C@@H]1F conformer 3, 1.39 kcal/mol
O -1.9853 -1.5404 0.0647
C -0.8618 -1.1154 -0.0447
C -0.5510 0.3344 -0.0938
N 0.6129 0.7752 -0.9249
C 0.7307 0.7893 0.4913
F 1.5276 -0.1509 1.0710
H 0.0053 -1.7928 -0.1285
H -1.4073 0.9918 -0.1133
H 1.0937 -0.0368 -1.3025
H 0.8353 1.7456 0.9806